Conformers, computed (gas phase, atoms numbered as in the SMILES, hydrogens last, ±0.1 kcal/mol):

CS(=O)(=O)/C(O)=C/C(=O)C[C@H]1CO1:

conformer	shape	energy above the lowest (kcal/mol)
1	C1-S2-C5-O6 54°; S2-C5-O6-H17 177°; C5-C7-C8-O9 -2°; C7-C8-C10-C11 -178°; C8-C10-C11-C12 97°; hydrogen bond O6-H···O9 1.68 Å	0.00
2	C1-S2-C5-O6 53°; S2-C5-O6-H17 177°; C5-C7-C8-O9 -3°; C7-C8-C10-C11 -174°; C8-C10-C11-C12 94°; hydrogen bond O6-H···O9 1.68 Å	0.02
3	C1-S2-C5-O6 -52°; S2-C5-O6-H17 -177°; C5-C7-C8-O9 2°; C7-C8-C10-C11 -179°; C8-C10-C11-C12 96°; hydrogen bond O6-H···O9 1.68 Å	0.05
4	C1-S2-C5-O6 -59°; S2-C5-O6-H17 -179°; C5-C7-C8-O9 1°; C7-C8-C10-C11 -96°; C8-C10-C11-C12 -36°; hydrogen bond O6-H···O9 1.68 Å	0.31
5	C1-S2-C5-O6 1°; S2-C5-O6-H17 180°; C5-C7-C8-O9 -1°; C7-C8-C10-C11 -179°; C8-C10-C11-C12 94°; hydrogen bond O6-H···O9 1.64 Å	1.74

CS(=O)(=O)/C(O)=C\C(=O)C[C@H]1CO1:

conformer	shape	energy above the lowest (kcal/mol)
1	C1-S2-C5-O6 -109°; S2-C5-O6-H17 -4°; C5-C7-C8-O9 -26°; C7-C8-C10-C11 -75°; C8-C10-C11-C12 -19°; hydrogen bond O6-H···O4 1.88 Å	0.00
2	C1-S2-C5-O6 110°; S2-C5-O6-H17 3°; C5-C7-C8-O9 23°; C7-C8-C10-C11 47°; C8-C10-C11-C12 -150°; hydrogen bond O6-H···O4 1.87 Å	0.16
3	C1-S2-C5-O6 109°; S2-C5-O6-H17 4°; C5-C7-C8-O9 25°; C7-C8-C10-C11 50°; C8-C10-C11-C12 -150°; hydrogen bond O6-H···O4 1.88 Å	0.16
4	C1-S2-C5-O6 -109°; S2-C5-O6-H17 -4°; C5-C7-C8-O9 -27°; C7-C8-C10-C11 178°; C8-C10-C11-C12 94°; hydrogen bond O6-H···O4 1.88 Å	0.39
5	C1-S2-C5-O6 -105°; S2-C5-O6-H17 -7°; C5-C7-C8-O9 -42°; C7-C8-C10-C11 -85°; C8-C10-C11-C12 90°; hydrogen bond O6-H···O3 1.92 Å	0.85

CS(=O)(=O)/C(O)=C/C(=O)CCC(=O)O:

conformer	shape	energy above the lowest (kcal/mol)
1	C1-S2-C5-O6 55°; S2-C5-O6-H18 178°; C5-C7-C8-O9 -2°; C7-C8-C10-C11 169°; C8-C10-C11-C12 -67°; hydrogen bond O6-H···O9 1.68 Å	0.00
2	C1-S2-C5-O6 -53°; S2-C5-O6-H18 -177°; C5-C7-C8-O9 2°; C7-C8-C10-C11 175°; C8-C10-C11-C12 -68°; hydrogen bond O6-H···O9 1.68 Å	0.40
3	C1-S2-C5-O6 -55°; S2-C5-O6-H18 -177°; C5-C7-C8-O9 2°; C7-C8-C10-C11 166°; C8-C10-C11-C12 -67°; hydrogen bond O6-H···O9 1.68 Å	0.43
4	C1-S2-C5-O6 53°; S2-C5-O6-H18 178°; C5-C7-C8-O9 -2°; C7-C8-C10-C11 179°; C8-C10-C11-C12 61°; hydrogen bond O6-H···O9 1.69 Å	1.76
5	C1-S2-C5-O6 1°; S2-C5-O6-H18 180°; C5-C7-C8-O9 0°; C7-C8-C10-C11 -176°; C8-C10-C11-C12 -179°; hydrogen bond O6-H···O9 1.64 Å	2.91

CS(=O)(=O)/C(O)=C\C(=O)CCC(=O)O:

conformer	shape	energy above the lowest (kcal/mol)
1	C1-S2-C5-O6 -111°; S2-C5-O6-H18 -3°; C5-C7-C8-O9 -22°; C7-C8-C10-C11 168°; C8-C10-C11-C12 -67°; hydrogen bond O6-H···O3 1.87 Å	0.00
2	C1-S2-C5-O6 -110°; S2-C5-O6-H18 -3°; C5-C7-C8-O9 -26°; C7-C8-C10-C11 -180°; C8-C10-C11-C12 179°; hydrogen bond O6-H···O3 1.88 Å	1.14
3	C1-S2-C5-O6 109°; S2-C5-O6-H18 4°; C5-C7-C8-O9 30°; C7-C8-C10-C11 168°; C8-C10-C11-C12 -56°; hydrogen bond O6-H···O4 1.88 Å	1.66
4	C1-S2-C5-O6 -104°; S2-C5-O6-H18 -9°; C5-C7-C8-O9 -46°; C7-C8-C10-C11 -102°; C8-C10-C11-C12 74°; hydrogen bond O6-H···O3 1.94 Å	1.75
5	C1-S2-C5-O6 -105°; S2-C5-O6-H18 -7°; C5-C7-C8-O9 -42°; C7-C8-C10-C11 -82°; C8-C10-C11-C12 177°; hydrogen bond O6-H···O4 1.92 Å	2.35

CS(=O)(=O)/C(O)=C/C(=O)CO:

conformer	shape	energy above the lowest (kcal/mol)
1	C1-S2-C5-O6 53°; S2-C5-O6-H15 177°; C5-C7-C8-O9 -1°; C7-C8-C10-O11 179°; C8-C10-O11-H19 1°; hydrogen bond O6-H···O9 1.71 Å; hydrogen bond O11-H···O9 2.04 Å	0.00
2	C1-S2-C5-O6 -52°; S2-C5-O6-H15 -177°; C5-C7-C8-O9 1°; C7-C8-C10-O11 -13°; C8-C10-O11-H19 -79°; hydrogen bond O6-H···O9 1.66 Å	2.96
3	C1-S2-C5-O6 -1°; S2-C5-O6-H15 -180°; C5-C7-C8-O9 0°; C7-C8-C10-O11 0°; C8-C10-O11-H19 180°; hydrogen bond O6-H···O9 1.62 Å	4.47
4	C1-S2-C5-O6 98°; S2-C5-O6-H15 11°; C5-C7-C8-O9 -177°; C7-C8-C10-O11 179°; C8-C10-O11-H19 0°; hydrogen bond O6-H···O4 1.99 Å; hydrogen bond O11-H···O9 2.00 Å	5.46

CS(=O)(=O)/C(O)=C\C(=O)Cc1ccncc1:

conformer	shape	energy above the lowest (kcal/mol)
1	C1-S2-C5-O6 -108°; S2-C5-O6-H20 -5°; C5-C7-C8-O9 -30°; C7-C8-C10-C11 -61°; C8-C10-C11-C12 -43°; hydrogen bond O6-H···O4 1.89 Å	0.00
2	C1-S2-C5-O6 111°; S2-C5-O6-H20 2°; C5-C7-C8-O9 24°; C7-C8-C10-C11 -71°; C8-C10-C11-C12 113°; hydrogen bond O6-H···O3 1.87 Å	0.51
3	C1-S2-C5-O6 -110°; S2-C5-O6-H20 -3°; C5-C7-C8-O9 -26°; C7-C8-C10-C11 69°; C8-C10-C11-C12 -114°; hydrogen bond O6-H···O3 1.87 Å	0.53
4	C1-S2-C5-O6 -108°; S2-C5-O6-H20 -4°; C5-C7-C8-O9 -29°; C7-C8-C10-C11 175°; C8-C10-C11-C12 69°; hydrogen bond O6-H···O3 1.88 Å	1.02